**Electron affinities of radicals (computed, gas phase, 298.15 K, ±0.02 eV)**

{"radical": "COC=C([CH]C(C)=O)C1CC1", "anion": "COC=C([CH-]C(C)=O)C1CC1", "electron_affinity_ev": 1.633}
{"radical": "[CH2]C(=O)CC(=COC)C1CC1", "anion": "[CH2-]C(=O)CC(=COC)C1CC1", "electron_affinity_ev": 1.909}
{"radical": "O=C1OC(Br)C[C]1Br", "anion": "O=C1OC(Br)C[C-]1Br", "electron_affinity_ev": 2.547}